# Calculated conformers of CC(C)(C)[C@@H]1C=CCC[C@@H]1c1cccs1 (gas phase, atoms numbered as in the SMILES, hydrogens last, from a machine-learned potential, ±0.4 kJ/mol)

conformer  shape                                   ΔE (kJ/mol)
1          C1-C2-C5-C6 55°; C9-C10-C11-C12 114°    0.0
2          C1-C2-C5-C6 55°; C9-C10-C11-C12 -68°    1.5
3          C1-C2-C5-C6 -162°; C9-C10-C11-C12 -22°  9.3